Calculated bond dissociation enthalpies (isolated molecules, 298.15 K, from a machine-learned potential, ±1.9 kJ/mol):

**C#CC(C)(C)CC(C)C**

bond  radicals formed             bond dissociation enthalpy (kJ/mol)
C-H   [C]#CC(C)(C)CC(C)C + [H]    554
C-C   [C]#C + C[C](C)CC(C)C       504
C-H   C#CC([CH2])(C)CC(C)C + [H]  429
C-H   C#CC(C)(C)CC([CH2])C + [H]  423
C-H   C#CC(C)(C)[CH]C(C)C + [H]   412
C-H   C#CC(C)(C)C[C](C)C + [H]    398
C-C   C#CC([CH2])(C)C + C[CH]C    364
C-C   C#CC(C)(C)C[CH]C + [CH3]    361
C-C   C#C[C](C)CC(C)C + [CH3]     312
C-C   C#C[C](C)C + [CH2]C(C)C     311

**C#CC(C)(C)CCN**

bond  radicals formed           bond dissociation enthalpy (kJ/mol)
C-H   [C]#CC(C)(C)CCN + [H]     556
C-C   [C]#C + C[C](C)CCN        510
C-H   C#CC([CH2])(C)CCN + [H]   430
C-H   C#CC(C)(C)[CH]CN + [H]    420
N-H   C#CC(C)(C)CC[NH] + [H]    416
C-H   C#CC(C)(C)C[CH]N + [H]    383
C-N   C#CC(C)(C)C[CH2] + [NH2]  355
C-C   C#CC([CH2])(C)C + [CH2]N  347
C-C   C#C[C](C)C + [CH2]CN      318
C-C   C#C[C](C)CCN + [CH3]      318

**C#CC(C)(C)CF**

bond  radicals formed         bond dissociation enthalpy (kJ/mol)
C-H   [C]#CC(C)(C)CF + [H]    557
C-C   [C]#C + C[C](C)CF       511
C-F   C#CC([CH2])(C)C + [F]   479
C-H   C#CC([CH2])(C)CF + [H]  432
C-H   C#CC(C)(C)[CH]F + [H]   424
C-C   C#C[C](C)C + [CH2]F     330
C-C   C#C[C](C)CF + [CH3]     328

**C#CC(C)(C)CN(C)C**

bond  radicals formed             bond dissociation enthalpy (kJ/mol)
C-H   [C]#CC(C)(C)CN(C)C + [H]    554
C-C   [C]#C + C[C](C)CN(C)C       502
C-H   C#CC([CH2])(C)CN(C)C + [H]  431
C-H   C#CC(C)(C)[CH]N(C)C + [H]   388
C-H   C#CC(C)(C)CN([CH2])C + [H]  382
C-N   C#CC([CH2])(C)C + C[N]C     332
C-N   C#CC(C)(C)C[N]C + [CH3]     317
C-C   C#C[C](C)CN(C)C + [CH3]     313
C-C   C#C[C](C)C + [CH2]N(C)C     278

**C#CC(C)(C)CO**

bond  radicals formed         bond dissociation enthalpy (kJ/mol)
C-H   [C]#CC(C)(C)CO + [H]    556
C-C   [C]#C + C[C](C)CO       518
O-H   C#CC(C)(C)C[O] + [H]    442
C-H   C#CC([CH2])(C)CO + [H]  431
C-O   C#CC([CH2])(C)C + [OH]  406
C-H   C#CC(C)(C)[CH]O + [H]   403
C-C   C#C[C](C)CO + [CH3]     330
C-C   C#C[C](C)C + [CH2]O     313

**C#CC(C)(C)COC**

bond  radicals formed          bond dissociation enthalpy (kJ/mol)
C-H   [C]#CC(C)(C)COC + [H]    557
C-C   [C]#C + COC[C](C)C       515
C-H   C#CC([CH2])(C)COC + [H]  432
C-H   C#CC(C)(C)[CH]OC + [H]   404
C-H   C#CC(C)(C)CO[CH2] + [H]  403
C-O   C#CC([CH2])(C)C + C[O]   366
C-O   C#CC(C)(C)C[O] + [CH3]   348
C-C   C#C[C](C)COC + [CH3]     326
C-C   C#C[C](C)C + [CH2]OC     308

**C#CC(C)(C)CS**

bond  radicals formed         bond dissociation enthalpy (kJ/mol)
C-H   [C]#CC(C)(C)CS + [H]    557
C-C   [C]#C + C[C](C)CS       505
C-H   C#CC([CH2])(C)CS + [H]  433
C-H   C#CC(C)(C)[CH]S + [H]   396
S-H   C#CC(C)(C)C[S] + [H]    365
C-C   C#C[C](C)CS + [CH3]     321
C-S   C#CC([CH2])(C)C + [SH]  321
C-C   C#C[C](C)C + [CH2]S     296

**C#CCC(C)(C)Br**

bond  radicals formed          bond dissociation enthalpy (kJ/mol)
C-H   [C]#CCC(C)(C)Br + [H]    558
C-C   [C]#C + [CH2]C(C)(C)Br   515
C-H   C#CCC([CH2])(C)Br + [H]  420
C-C   C#CC[C](C)Br + [CH3]     376
C-H   C#C[CH]C(C)(C)Br + [H]   371
C-C   C#C[CH2] + C[C](C)Br     323
C-Br  C#CC[C](C)C + [Br]       298